## Proton affinity by substituent, computed (gas phase, 298.15 K, ±0.6 kcal/mol)

| substituent | molecule | product | proton affinity (kcal/mol) |
| --- | --- | --- | --- |
| methylsulfonyl | CC(=O)Nc1ccc2ccc(S(C)(=O)=O)cc2n1 | CC(=O)Nc1ccc2ccc(S(C)(=O)=O)cc2[nH+]1 | 228.3 |
| trifluoromethyl | CC(=O)Nc1ccc2ccc(C(F)(F)F)cc2n1 | CC(=O)Nc1ccc2ccc(C(F)(F)F)cc2[nH+]1 | 228.4 |
| formyl | CC(=O)Nc1ccc2ccc(C=O)cc2n1 | CC(=O)Nc1ccc2ccc(C=O)cc2[nH+]1 | 229.5 |
| fluoro | CC(=O)Nc1ccc2ccc(F)cc2n1 | CC(=O)Nc1ccc2ccc(F)cc2[nH+]1 | 231.7 |
| acetyl | CC(=O)Nc1ccc2ccc(C(C)=O)cc2n1 | CC(=O)Nc1ccc2ccc(C(C)=O)cc2[nH+]1 | 231.8 |
| carbamoyl | CC(=O)Nc1ccc2ccc(C(N)=O)cc2n1 | CC(=O)Nc1ccc2ccc(C(N)=O)cc2[nH+]1 | 232.4 |
| methoxycarbonyl | COC(=O)c1ccc2ccc(NC(C)=O)nc2c1 | COC(=O)c1ccc2ccc(NC(C)=O)[nH+]c2c1 | 233.0 |
| ethynyl | C#Cc1ccc2ccc(NC(C)=O)nc2c1 | C#Cc1ccc2ccc(NC(C)=O)[nH+]c2c1 | 233.5 |
| H | CC(=O)Nc1ccc2ccccc2n1 | CC(=O)Nc1ccc2ccccc2[nH+]1 | 234.6 |
| mercapto | CC(=O)Nc1ccc2ccc(S)cc2n1 | CC(=O)Nc1ccc2ccc(S)cc2[nH+]1 | 234.8 |
| acetoxy | CC(=O)Nc1ccc2ccc(OC(C)=O)cc2n1 | CC(=O)Nc1ccc2ccc(OC(C)=O)cc2[nH+]1 | 235.5 |
| methylthio | CSc1ccc2ccc(NC(C)=O)nc2c1 | CSc1ccc2ccc(NC(C)=O)[nH+]c2c1 | 236.0 |
| methyl | CC(=O)Nc1ccc2ccc(C)cc2n1 | CC(=O)Nc1ccc2ccc(C)cc2[nH+]1 | 236.7 |
| ethyl | CCc1ccc2ccc(NC(C)=O)nc2c1 | CCc1ccc2ccc(NC(C)=O)[nH+]c2c1 | 237.0 |
| hydroxymethyl | CC(=O)Nc1ccc2ccc(CO)cc2n1 | CC(=O)Nc1ccc2ccc(CO)cc2[nH+]1 | 237.3 |
| methoxy | COc1ccc2ccc(NC(C)=O)nc2c1 | COc1ccc2ccc(NC(C)=O)[nH+]c2c1 | 237.6 |
| cyclopropyl | CC(=O)Nc1ccc2ccc(C3CC3)cc2n1 | CC(=O)Nc1ccc2ccc(C3CC3)cc2[nH+]1 | 238.0 |
| aminomethyl | CC(=O)Nc1ccc2ccc(CN)cc2n1 | CC(=O)Nc1ccc2ccc(CN)cc2[nH+]1 | 238.4 |
| acetamido | CC(=O)Nc1ccc2ccc(NC(C)=O)nc2c1 | CC(=O)Nc1ccc2ccc(NC(C)=O)[nH+]c2c1 | 239.3 |
| dimethylamino | CC(=O)Nc1ccc2ccc(N(C)C)cc2n1 | CC(=O)Nc1ccc2ccc(N(C)C)cc2[nH+]1 | 244.0 |